**Electron affinities of radicals (computed, gas phase, 298.15 K, ±1.9 kJ/mol)**

{"radical": "Nc1cc(N[O])ns1", "anion": "Nc1cc(N[O-])ns1", "electron_affinity_kj_per_mol": 106}
{"radical": "C=C(C)C(=N)CC[NH]", "anion": "C=C(C)C(=N)CC[NH-]", "electron_affinity_kj_per_mol": 122}
{"radical": "Nc1cc([N]O)ns1", "anion": "Nc1cc([N-]O)ns1", "electron_affinity_kj_per_mol": 158}
{"radical": "[NH]c1cc(NO)ns1", "anion": "[NH-]c1cc(NO)ns1", "electron_affinity_kj_per_mol": 231}
{"radical": "CS(=O)(=O)[C]1CSCS1", "anion": "CS(=O)(=O)[C-]1CSCS1", "electron_affinity_kj_per_mol": 238}
{"radical": "[CH2]S(=O)(=O)C1CSCS1", "anion": "[CH2-]S(=O)(=O)C1CSCS1", "electron_affinity_kj_per_mol": 246}